## Heats of reaction (calculated, gas phase, 298.15 K, ±3 kJ/mol)

reaction: reaction enthalpy (kJ/mol)
CC(=O)C1CC(C(C)(C)C)OC1=O + C -> CC(=O)C1CC(C)OC1=O + CC(C)C: 19.4